## Reaction energies, computed (gas phase, 298.15 K, machine-learned potential, ±2 kJ/mol)

reaction                                 heat of reaction (kJ/mol)  Gibbs energy of reaction (kJ/mol)
NCC1=NCCO1 + ClCl = NCC1=NC(Cl)CO1 + Cl  -129.8                     -125.9
NCC1=NCCO1 + C = CC1=NCCO1 + CN          16.3                       9.3
NCC1=NCCO1 + [H][H] = NCC1NCCO1          -43.6                      -3.7
NCC1=NCCO1 + ClCl = NC(Cl)C1=NCCO1 + Cl  -130.8                     -126.8